**Cube of single atoms of N, N18, computed**

Start (Å):
N (1.31, 0.02, -0.05); N (2.66, 0.14, 0.04); N (2.73, 1.19, -0.04); N (2.82, 2.51, -0.04); N (1.82, 2.73, 0.05); N (0.38, 2.76, 0.11); N (0.01, 1.75, 0.05); N (0.11, -0.04, 1.93); N (1.89, -0.08, 2.79); N (2.60, 0.48, 2.79); N (2.71, 1.74, 2.63); N (2.41, 2.77, 2.64); N (1.09, 2.68, 2.63); N (-0.07, 2.47, 2.81); N (0.08, 1.29, 2.67); N (2.69, -0.02, 1.27); N (2.73, 2.71, 1.46); N (0.08, 2.75, 1.32)

Relaxed: N6, 2 N3 and 3 N2 (nitrogen)
Energy released: 78.3 eV, ±2%

Relaxed positions (Å):
N 1.17 0.10 -0.36
N 2.14 0.26 0.27
N 3.99 1.63 -2.01
N 4.82 2.18 -2.46
N 1.53 4.04 -1.14
N 1.55 3.40 -0.25
N -1.60 1.99 0.55
N -1.33 0.31 3.42
N 2.36 -1.29 3.69
N 2.94 -0.30 3.97
N 3.50 0.69 4.25
N 1.84 3.21 2.90
N 0.69 2.77 3.09
N 0.69 1.36 2.77
N -0.39 0.88 3.14
N 3.12 0.42 0.92
N 2.82 3.75 2.75
N -1.81 2.44 -0.43

Heated to 2200 K, 1.5 ps at each temperature: 9 N2 (nitrogen)


**Fish of single atoms of Si, Si15**

Start (Å):
Si (6.54, 0.06, 0.05); Si (4.57, 1.04, -0.10); Si (2.41, 2.08, 0.01); Si (0.37, 3.15, -0.05); Si (-1.39, 2.07, 0.05); Si (-3.07, 0.55, -0.00); Si (-4.93, -0.96, 0.02); Si (-6.52, -2.28, 0.02); Si (-6.64, -0.01, -0.01); Si (-6.56, 2.41, -0.12); Si (-4.84, 1.00, 0.08); Si (-1.53, -2.07, -0.03); Si (0.31, -3.19, 0.05); Si (2.42, -2.05, 0.01); Si (4.49, -1.02, 0.02)

Relaxed: Si15
Energy released: 402 kcal/mol, ±2%

Relaxed positions (Å):
Si 1.00 -2.76 2.70
Si -0.43 -0.90 2.40
Si -0.14 0.93 1.07
Si -1.21 2.80 0.01
Si -0.42 1.54 -1.93
Si -1.99 0.43 -3.30
Si -1.80 -0.87 0.29
Si -2.86 -1.02 2.39
Si -2.83 1.08 1.16
Si -3.62 3.03 0.07
Si -2.90 1.24 -1.24
Si -0.78 -1.01 -1.79
Si 1.43 -1.89 -1.66
Si 1.17 0.29 -0.80
Si 1.00 -2.13 0.62


**Spiral of single atoms of K, K28**

Start (Å):
K (-3.29, -0.12, 0.04); K (-2.63, -3.32, -0.05); K (0.39, -5.03, -0.00); K (3.65, -4.38, 0.02); K (6.06, -1.94, -0.01); K (6.72, 1.44, -0.03); K (5.62, 4.61, -0.02); K (3.26, 6.99, 0.04); K (0.11, 8.20, -0.15); K (-3.31, 7.89, -0.12); K (-6.28, 6.50, 0.06); K (-8.62, 3.86, -0.09); K (-9.88, 0.66, -0.07); K (-9.86, -2.59, -0.05); K (-8.74, -5.88, -0.03); K (-6.65, -8.63, -0.02); K (-3.70, -10.44, -0.05); K (-0.56, -11.40, -0.11); K (2.80, -11.51, -0.11); K (6.09, -10.36, -0.04); K (8.89, -8.53, 0.06); K (11.21, -5.90, -0.04); K (12.70, -2.71, 0.02); K (13.07, 0.57, -0.03); K (12.91, 4.03, 0.01); K (11.84, 7.19, -0.04); K (9.82, 9.88, 0.01); K (7.44, 12.39, 0.08)

Relaxed: K28
Energy released: 320 kcal/mol, ±2%

Relaxed positions (Å):
K 3.29 0.56 -4.16
K -0.39 -2.05 -3.72
K -0.53 -6.46 -2.43
K 3.30 -4.50 -3.87
K 7.11 -2.11 -4.74
K 4.93 -1.55 -0.83
K 7.53 1.78 -2.42
K 4.15 2.91 0.17
K 1.98 6.67 0.48
K -1.74 7.86 -1.57
K -2.28 4.19 0.74
K 0.48 4.01 -2.89
K -3.22 0.95 -2.10
K 0.65 0.48 -0.12
K -2.35 0.46 3.00
K -2.85 -3.08 0.12
K -0.80 -3.31 4.40
K -0.92 -7.15 1.99
K 2.84 -5.77 4.34
K 3.44 -7.52 0.01
K 1.49 -3.73 0.44
K 7.12 -5.71 -1.89
K 6.34 -4.14 2.28
K 9.43 -2.09 -0.65
K 7.25 0.54 2.33
K 2.99 -0.88 3.50
K 1.16 3.52 3.64
K -1.32 7.60 3.26

Heated to 2200 K, 1.5 ps at each temperature: K22, K3 and 3 K


**Star of single atoms of C and H, C10H10**

Start (Å):
C (-0.38, 2.79, 0.01); H (-0.63, 1.70, -0.02); C (-1.00, 0.68, -0.07); H (-1.34, -0.44, -0.03); C (-1.70, -1.37, -0.12); H (-2.07, -2.53, -0.01); C (-0.98, -2.19, -0.03); H (-0.15, -1.51, -0.00); C (0.84, -0.88, 0.01); H (1.67, -0.22, 0.02); C (2.58, 0.40, 0.01); H (3.47, 0.98, -0.07); C (1.62, 1.21, -0.06); H (0.60, 1.26, 0.02); C (-1.69, 1.23, 0.07); H (-2.79, 1.29, 0.01); C (-2.54, 0.37, 0.00); H (1.05, -2.15, -0.04); C (1.88, -2.88, 0.02); H (1.82, -1.37, -0.03)

Relaxed: C3H3, C2H4 (ethylene), C3H2 and C2H
Energy released: 1298 kcal/mol, ±2%

Relaxed positions (Å):
C (0.99, 2.15, 0.21); H (0.94, 1.87, -0.83); C (-1.59, -0.05, -1.48); H (-0.96, -0.48, -2.24); C (-2.45, -3.55, -0.33); H (-2.76, -2.52, -0.23); C (-2.01, -4.66, -0.51); H (-0.10, -2.33, 1.06); C (0.50, -1.47, 0.78); H (0.23, -0.52, 1.23); C (1.98, 1.78, 1.22); H (2.43, 0.99, 1.81); C (1.93, 3.05, 0.89); H (2.31, 4.04, 1.01); C (-2.00, 1.00, -0.78); H (-1.93, 2.05, -0.56); C (-2.57, -0.25, -0.48); H (1.75, -2.51, -0.56); C (1.49, -1.56, -0.10); H (2.08, -0.70, -0.39)

Heated to 2200 K, 1.5 ps at each temperature: C5H3, C3H3 and C2H4